**Acidities (computed, gas phase, 298.15 K, from a machine-learned potential, ±0.02 eV)**

Fc1cc2cccc(C3CC3)c2[nH]1:

ion formed,atom,deprotonation enthalpy (eV)
Fc1cc2cccc(C3CC3)c2[n-]1,N,14.646

Nc1cc(N)cc(C=O)c1:

ion formed,atom,deprotonation enthalpy (eV)
[NH-]c1cc(N)cc(C=O)c1,N,15.605

C#CC1(C)CCC(C#N)CC1:

ion formed,atom,deprotonation enthalpy (eV)
[C-]#CC1(C)CCC(C#N)CC1,C,16.063
C#CC1(C)CC[C-](C#N)CC1,C,16.217

O=C(CBr)c1cccc(-c2ccccc2)c1:

ion formed,atom,deprotonation enthalpy (eV)
O=C([CH-]Br)c1cccc(-c2ccccc2)c1,C,15.158

C=CCCC(C)C(=O)OC:

ion formed,atom,deprotonation enthalpy (eV)
C=CCC[C-](C)C(=O)OC,C,16.097

CNC(=O)CP(=O)(O)O:

ion formed,atom,deprotonation enthalpy (eV)
CNC(=O)CP(=O)([O-])O,O,13.968
CNC(=O)[CH-]P(=O)(O)O,C,14.931

CC(=O)Nc1cnc(NC(C)=O)nc1:

ion formed,atom,deprotonation enthalpy (eV)
CC(=O)[N-]c1cnc(NC(C)=O)nc1,N,14.487
CC(=O)[N-]c1ncc(NC(C)=O)cn1,N,15.171
[CH2-]C(=O)Nc1cnc(NC(C)=O)nc1,C,15.472
[CH2-]C(=O)Nc1ncc(NC(C)=O)cn1,C,15.881

CC(=O)OCC=Cc1cccc(Br)c1:

ion formed,atom,deprotonation enthalpy (eV)
[CH2-]C(=O)OCC=Cc1cccc(Br)c1,C,15.911

C=COC(C=CB(O)O)CF:

ion formed,atom,deprotonation enthalpy (eV)
C=COC(C=CB([O-])O)CF,O,15.022

CN(C)CNS(=O)(=O)CC(C)(C)C:

ion formed,atom,deprotonation enthalpy (eV)
CN(C)C[N-]S(=O)(=O)CC(C)(C)C,N,14.909
CN(C)CNS(=O)(=O)[CH-]C(C)(C)C,C,15.906

C#CC(C=C)NC=CC=C:

ion formed,atom,deprotonation enthalpy (eV)
C#CC(C=C)[N-]C=CC=C,N,15.380
[C-]#CC(C=C)NC=CC=C,C,15.968